# Proton affinities of CN(C)CC#CCCO (calculated, isolated molecules, 298.15 K, ±0.5 kcal/mol)

| ion formed | atom | proton affinity (kcal/mol) |
| --- | --- | --- |
| C[NH+](C)CC#CCCO | N | 230.9 |